Computed bond dissociation enthalpy by substituent (gas phase, 298.15 K, ±0.5 kcal/mol):

substituent	molecule	product	bond dissociation enthalpy (kcal/mol)
2-thienyl	(2-thienyl)benzene, c1ccc(-c2cccs2)cc1	[c]1cccc(-c2cccs2)c1 + [H]	112.3
phenoxy	phenoxybenzene, c1ccc(Oc2ccccc2)cc1	[c]1cccc(Oc2ccccc2)c1 + [H]	112.5
2-furyl	(2-furyl)benzene, c1ccc(-c2ccco2)cc1	[c]1cccc(-c2ccco2)c1 + [H]	112.7
fluoro	fluorobenzene, Fc1ccccc1	Fc1c[c]ccc1 + [H]	112.9
trifluoromethoxy	trifluoromethoxybenzene, FC(F)(F)Oc1ccccc1	FC(F)(F)Oc1c[c]ccc1 + [H]	113.1

substituent	molecule	product	bond dissociation enthalpy (kcal/mol)
difluoromethyl	FC(F)CCC(Cl)Cl	[CH2]CC(F)F + Cl[CH]Cl	87.5
tert-butyl	CC(C)(C)CCC(Cl)Cl	[CH2]CC(C)(C)C + Cl[CH]Cl	87.5
H	CCC(Cl)Cl	[CH2]C + Cl[CH]Cl	87.7
hydroxymethyl	OCCCC(Cl)Cl	[CH2]CCO + Cl[CH]Cl	88.5
amino	NCCC(Cl)Cl	[CH2]CN + Cl[CH]Cl	89.1

substituent	molecule	product	bond dissociation enthalpy (kcal/mol)
propynyl	CC#CC(N)C(=O)NCCC(C)=O	CC#C[C](N)C(=O)NCCC(C)=O + [H]	71.5
2-furyl	CC(=O)CCNC(=O)C(N)c1ccco1	CC(=O)CCNC(=O)[C](N)c1ccco1 + [H]	73.2
vinyl	C=CC(N)C(=O)NCCC(C)=O	C=C[C](N)C(=O)NCCC(C)=O + [H]	73.9
H	CC(=O)CCNC(=O)CN	CC(=O)CCNC(=O)[CH]N + [H]	82.4
methyl	CC(=O)CCNC(=O)C(C)N	C[C](N)C(=O)NCCC(C)=O + [H]	84.5